Computed bonds broken and formed (isolated molecules, 298.15 K, bond dissociation enthalpies in kJ/mol, ±2 kJ/mol)

O=C1OC(O)CC1F + ammonia (N) -> NF + O=C1CCC(O)O1: ΔH 189.3 kJ/mol
  broken: F-C in O=C1OC(O)CC1F 432.6, N-H in ammonia (N) 448.6
  formed: F-N in NF 291.8, C-H in O=C1CCC(O)O1 400.1